## Calculated conformers (gas phase, atoms numbered as in the SMILES, hydrogens last, ±0.1 kcal/mol)

### COC/C=C(/c1cccs1)C1CC1

| conformer | shape | relative energy (kcal/mol) |
| --- | --- | --- |
| 1 | C1-O2-C3-C4 178°; O2-C3-C4-C5 147°; C4-C5-C6-C7 170°; C4-C5-C11-C12 49° | 0.00 |
| 2 | C1-O2-C3-C4 176°; O2-C3-C4-C5 104°; C4-C5-C6-C7 21°; C4-C5-C11-C12 -120° | 0.29 |
| 3 | C1-O2-C3-C4 180°; O2-C3-C4-C5 147°; C4-C5-C6-C7 26°; C4-C5-C11-C12 36° | 0.50 |
| 4 | C1-O2-C3-C4 73°; O2-C3-C4-C5 -134°; C4-C5-C6-C7 -29°; C4-C5-C11-C12 66° | 0.62 |
| 5 | C1-O2-C3-C4 -70°; O2-C3-C4-C5 120°; C4-C5-C6-C7 -26°; C4-C5-C11-C12 61° | 0.70 |

### C#CC(=C)CO/C=C/C#CC

| conformer | shape | relative energy (kcal/mol) |
| --- | --- | --- |
| 1 | C2-C3-C5-O6 180°; C3-C5-O6-C7 180°; C5-O6-C7-C8 0° | 0.00 |
| 2 | C2-C3-C5-O6 174°; C3-C5-O6-C7 -81°; C5-O6-C7-C8 6° | 0.37 |
| 3 | C2-C3-C5-O6 -177°; C3-C5-O6-C7 80°; C5-O6-C7-C8 -174° | 0.96 |
| 4 | C2-C3-C5-O6 -64°; C3-C5-O6-C7 178°; C5-O6-C7-C8 0° | 1.06 |
| 5 | C2-C3-C5-O6 47°; C3-C5-O6-C7 74°; C5-O6-C7-C8 0° | 1.54 |

### C#CC(=C)CO/C=C\C#CC

| conformer | shape | relative energy (kcal/mol) |
| --- | --- | --- |
| 1 | C2-C3-C5-O6 -176°; C3-C5-O6-C7 81°; C5-O6-C7-C8 -162° | 0.00 |
| 2 | C2-C3-C5-O6 176°; C3-C5-O6-C7 -80°; C5-O6-C7-C8 162° | 0.00 |
| 3 | C2-C3-C5-O6 -173°; C3-C5-O6-C7 82°; C5-O6-C7-C8 -3° | 0.05 |
| 4 | C2-C3-C5-O6 180°; C3-C5-O6-C7 -180°; C5-O6-C7-C8 0° | 0.74 |
| 5 | C2-C3-C5-O6 -179°; C3-C5-O6-C7 -173°; C5-O6-C7-C8 -173° | 0.75 |

### CN(CC(F)(F)F)C(=O)Cc1ccccc1

| conformer | shape | relative energy (kcal/mol) |
| --- | --- | --- |
| 1 | C1-N2-C3-C4 75°; N2-C3-C4-F5 57°; C1-N2-C8-O9 -177°; N2-C8-C10-C11 -68°; C8-C10-C11-C12 141° | 0.00 |
| 2 | C1-N2-C3-C4 76°; N2-C3-C4-F5 179°; C1-N2-C8-O9 179°; N2-C8-C10-C11 82°; C8-C10-C11-C12 47° | 0.19 |
| 3 | C1-N2-C3-C4 -85°; N2-C3-C4-F5 -180°; C1-N2-C8-O9 1°; N2-C8-C10-C11 77°; C8-C10-C11-C12 44° | 0.30 |
| 4 | C1-N2-C3-C4 88°; N2-C3-C4-F5 -60°; C1-N2-C8-O9 -3°; N2-C8-C10-C11 -77°; C8-C10-C11-C12 143° | 0.35 |
| 5 | C1-N2-C3-C4 89°; N2-C3-C4-F5 180°; C1-N2-C8-O9 170°; N2-C8-C10-C11 73°; C8-C10-C11-C12 -134° | 0.48 |

### C=C[C@@H]1CCC[C@@H]1N

| conformer | shape | relative energy (kcal/mol) |
| --- | --- | --- |
| 1 | C1-C2-C3-C4 -126°; C6-C7-N8-H20 61° | 0.00 |
| 2 | C1-C2-C3-C4 0°; C6-C7-N8-H20 70° | 0.34 |
| 3 | C1-C2-C3-C4 -135°; C6-C7-N8-H20 174° | 0.99 |
| 4 | C1-C2-C3-C4 -125°; C6-C7-N8-H20 -177° | 1.11 |
| 5 | C1-C2-C3-C4 -115°; C6-C7-N8-H20 -49° | 1.53 |

### O=C(O)C[C@@H](Cl)CCCO

| conformer | shape | relative energy (kcal/mol) |
| --- | --- | --- |
| 1 | O1-C2-O3-H11 -1°; O1-C2-C4-C5 -5°; C2-C4-C5-Cl6 167°; C4-C5-C7-C8 160°; C5-C7-C8-C9 -86°; hydrogen bond O10-H···O1 2.04 Å | 0.00 |
| 2 | O1-C2-O3-H11 0°; O1-C2-C4-C5 32°; C2-C4-C5-Cl6 69°; C4-C5-C7-C8 178°; C5-C7-C8-C9 -173° | 1.94 |
| 3 | O1-C2-O3-H11 2°; O1-C2-C4-C5 -133°; C2-C4-C5-Cl6 60°; C4-C5-C7-C8 177°; C5-C7-C8-C9 -173° | 2.20 |
| 4 | O1-C2-O3-H11 0°; O1-C2-C4-C5 125°; C2-C4-C5-Cl6 176°; C4-C5-C7-C8 -177°; C5-C7-C8-C9 -63° | 2.25 |
| 5 | O1-C2-O3-H11 -1°; O1-C2-C4-C5 -15°; C2-C4-C5-Cl6 169°; C4-C5-C7-C8 -175°; C5-C7-C8-C9 -52° | 2.33 |